**Enthalpies of homolysis of OCCBCc1ccccc1 (calculated, gas phase, 298.15 K, some bonds left out, machine-learned potential, ±0.02 eV)**

bond: radicals formed; enthalpy of homolysis (eV)
- C-H: OCCBCc1cc[c]cc1 + [H]; 4.897
- C-H: OCCBCc1c[c]ccc1 + [H]; 4.871
- C-H: OCCBCc1[c]cccc1 + [H]; 4.869
- O-H: [O]CCBCc1ccccc1 + [H]; 4.567
- B-H: OCC[B]Cc1ccccc1 + [H]; 4.511
- C-B: [CH2]CO + [BH]Cc1ccccc1; 4.496
- C-C: [CH2]BCCO + [c]1ccccc1; 4.173
- C-H: O[CH]CBCc1ccccc1 + [H]; 4.130
- C-H: OC[CH]BCc1ccccc1 + [H]; 3.996
- C-B: [BH]CCO + [CH2]c1ccccc1; 3.947
- C-H: OCCB[CH]c1ccccc1 + [H]; 3.570
- C-C: [CH2]O + [CH2]BCc1ccccc1; 3.413